Computed vibrations (gas phase, harmonic)

**O=C1CC[C@@H](Cl)C[C@@H]1Cl, C6H8Cl2O**

Vibrational wavenumbers, cm⁻¹: 73, 109, 161, 210, 256, 286, 346, 418, 432, 497, 544, 695, 714, 774, 807, 886, 912, 961, 989, 1034, 1081, 1133, 1148, 1186, 1240, 1264, 1273, 1283, 1308, 1340, 1362, 1386, 1395, 1477, 1481, 1507, 1784, 3042, 3048, 3058, 3099, 3113, 3120, 3134, 3138
Zero-point energy: 3.627 eV
Entropy at 298.15 K (vibrations below 60 cm^-1 counted as 60): 388.5 J/(mol K)
Rotational constants (GHz): 1.773, 0.798, 0.647

**C=CCN/C=C\F, C5H8FN**

Vibrational wavenumbers, cm⁻¹: 49, 110, 141, 201, 289, 339, 510, 548, 604, 660, 704, 746, 885, 904, 938, 952, 1018, 1036, 1052, 1148, 1207, 1246, 1319, 1334, 1377, 1403, 1454, 1484, 1506, 1695, 1743, 3033, 3071, 3145, 3158, 3208, 3245, 3270, 3585
Zero-point energy: 3.367 eV
Entropy at 298.15 K (vibrations below 60 cm^-1 counted as 60): 362.0 J/(mol K)
Rotational constants (GHz): 4.887, 1.543, 1.342

**CN(C)c1cccc(C(=O)OCC#N)c1, C11H12N2O2**

Vibrational wavenumbers, cm⁻¹: 23, 57, 66, 71, 109, 128, 145, 171, 196, 210, 269, 285, 297, 326, 349, 413, 437, 457, 500, 544, 569, 583, 675, 693, 764, 775, 812, 882, 892, 912, 980, 987, 991, 1012, 1023, 1060, 1087, 1120, 1136, 1145, 1159, 1195, 1205, 1266, 1268, 1297, 1342, 1357, 1386, 1405, 1450, 1478, 1492, 1498, 1498, 1505, 1520, 1534, 1542, 1627, 1658, 1780, 2310, 2988, 2993, 3080, 3088, 3092, 3128, 3138, 3147, 3192, 3223, 3231, 3234
Zero-point energy: 5.856 eV
Entropy at 298.15 K (vibrations below 60 cm^-1 counted as 60): 510.1 J/(mol K)
Rotational constants (GHz): 1.679, 0.259, 0.226

**C[C@@H]1C[C@@H](C=O)[C@@H]2CN(B(O)O)[C@@H]21, C8H14BNO3**

Vibrational wavenumbers, cm⁻¹: 47, 59, 77, 116, 147, 155, 189, 234, 271, 282, 289, 372, 396, 426, 463, 498, 517, 582, 599, 663, 674, 735, 796, 833, 882, 900, 919, 947, 962, 990, 999, 1004, 1026, 1036, 1071, 1103, 1117, 1144, 1157, 1168, 1184, 1204, 1221, 1253, 1256, 1297, 1316, 1323, 1338, 1363, 1388, 1392, 1408, 1412, 1418, 1494, 1506, 1510, 1517, 1531, 1776, 2909, 3022, 3024, 3028, 3038, 3048, 3050, 3082, 3094, 3096, 3114, 3138, 3886, 3894
Zero-point energy: 6.160 eV
Entropy at 298.15 K (vibrations below 60 cm^-1 counted as 60): 468.1 J/(mol K)
Rotational constants (GHz): 1.536, 0.526, 0.451

**C[C@@H]1C[C@@H](C=O)[C@H]2CN(B(O)O)[C@@H]21, C8H14BNO3**

Vibrational wavenumbers, cm⁻¹: 35, 65, 71, 85, 97, 192, 196, 199, 232, 284, 325, 337, 384, 433, 461, 493, 503, 566, 612, 628, 659, 721, 762, 792, 838, 870, 917, 960, 985, 987, 1002, 1023, 1037, 1048, 1076, 1091, 1113, 1115, 1154, 1174, 1183, 1219, 1247, 1258, 1276, 1284, 1321, 1337, 1357, 1379, 1405, 1410, 1414, 1420, 1437, 1481, 1501, 1504, 1515, 1527, 1775, 2923, 2969, 3031, 3036, 3056, 3057, 3069, 3077, 3108, 3117, 3126, 3130, 3885, 3889
Zero-point energy: 6.152 eV
Entropy at 298.15 K (vibrations below 60 cm^-1 counted as 60): 475.9 J/(mol K)
Rotational constants (GHz): 1.262, 0.538, 0.452

**CC(=O)O[C@@H]1CCC(=O)O1, C6H8O4**

Vibrational wavenumbers, cm⁻¹: 50, 59, 89, 114, 142, 221, 335, 400, 490, 514, 548, 603, 651, 678, 765, 815, 873, 909, 940, 1004, 1029, 1035, 1073, 1082, 1119, 1167, 1198, 1241, 1262, 1313, 1353, 1379, 1406, 1420, 1472, 1480, 1488, 1499, 1826, 1870, 3067, 3084, 3087, 3143, 3150, 3158, 3167, 3185
Zero-point energy: 3.841 eV
Entropy at 298.15 K (vibrations below 60 cm^-1 counted as 60): 408.9 J/(mol K)
Rotational constants (GHz): 2.695, 0.836, 0.782